## Calculated conformers (isolated molecules, atoms numbered as in the SMILES, hydrogens last, from a machine-learned potential, ±0.1 kcal/mol)

### NCN(O)[C@H]1C[C@@H]2CCCC[C@]2(C(F)F)S1

| conformer | shape | energy above the lowest (kcal/mol) |
| --- | --- | --- |
| 1 | H17-N1-C2-N3 81°; N1-C2-N3-O4 64°; C2-N3-O4-H21 -59°; C2-N3-C5-C6 -179°; C11-C12-C13-F14 67°; C6 on C7 equatorial; C13 on C12 equatorial; S16 on C12 axial; hydrogen bond O4-H···N1 2.21 Å | 0.00 |
| 2 | H17-N1-C2-N3 -60°; N1-C2-N3-O4 70°; C2-N3-O4-H21 -147°; C2-N3-C5-C6 71°; C11-C12-C13-F14 67°; C6 on C7 equatorial; C13 on C12 equatorial; S16 on C12 axial | 0.50 |
| 3 | H17-N1-C2-N3 -58°; N1-C2-N3-O4 -70°; C2-N3-O4-H21 122°; C2-N3-C5-C6 180°; C11-C12-C13-F14 58°; C6 on C7 axial; C13 on C12 axial; S16 on C12 equatorial | 3.14 |
| 4 | H17-N1-C2-N3 -55°; N1-C2-N3-O4 48°; C2-N3-O4-H21 114°; C2-N3-C5-C6 -70°; C11-C12-C13-F14 -176°; C6 on C7 equatorial; C13 on C12 equatorial; S16 on C12 axial | 3.58 |
| 5 | H17-N1-C2-N3 54°; N1-C2-N3-O4 -56°; C2-N3-O4-H21 -132°; C2-N3-C5-C6 66°; C11-C12-C13-F14 -176°; C6 on C7 equatorial; C13 on C12 equatorial; S16 on C12 axial | 3.66 |

### NCN(O)[C@H]1C[C@@H]2CCCC[C@@]2(C(F)F)S1

| conformer | shape | energy above the lowest (kcal/mol) |
| --- | --- | --- |
| 1 | H17-N1-C2-N3 -57°; N1-C2-N3-O4 -68°; C2-N3-O4-H21 122°; C2-N3-C5-C6 -179°; C11-C12-C13-F14 178°; C6 on C7 equatorial; C13 on C12 axial; S16 on C12 equatorial | 0.00 |
| 2 | H17-N1-C2-N3 51°; N1-C2-N3-O4 -58°; C2-N3-O4-H21 -107°; C2-N3-C5-C6 172°; C11-C12-C13-F14 176°; C6 on C7 equatorial; C13 on C12 axial; S16 on C12 equatorial | 0.06 |
| 3 | H17-N1-C2-N3 -158°; N1-C2-N3-O4 64°; C2-N3-O4-H21 -59°; C2-N3-C5-C6 -176°; C11-C12-C13-F14 53°; C6 on C7 equatorial; C13 on C12 axial; S16 on C12 equatorial; hydrogen bond O4-H···N1 2.21 Å | 0.11 |
| 4 | H17-N1-C2-N3 -78°; N1-C2-N3-O4 -65°; C2-N3-O4-H21 57°; C2-N3-C5-C6 -66°; C11-C12-C13-F14 177°; C6 on C7 equatorial; C13 on C12 axial; S16 on C12 equatorial; hydrogen bond O4-H···N1 2.19 Å | 1.08 |
| 5 | H17-N1-C2-N3 61°; N1-C2-N3-O4 -69°; C2-N3-O4-H21 123°; C2-N3-C5-C6 -180°; C11-C12-C13-F14 -59°; C6 on C7 equatorial; C13 on C12 axial; S16 on C12 equatorial | 1.31 |

### C=CC[C@H]1CC[C@H]1c1ccccc1

| conformer | shape | energy above the lowest (kcal/mol) |
| --- | --- | --- |
| 1 | C1-C2-C3-C4 -117°; C2-C3-C4-C5 74°; C6-C7-C8-C9 167° | 0.00 |
| 2 | C1-C2-C3-C4 121°; C2-C3-C4-C5 178°; C6-C7-C8-C9 -155° | 0.28 |
| 3 | C1-C2-C3-C4 -115°; C2-C3-C4-C5 70°; C6-C7-C8-C9 19° | 0.37 |
| 4 | C1-C2-C3-C4 -112°; C2-C3-C4-C5 -179°; C6-C7-C8-C9 -160° | 0.48 |
| 5 | C1-C2-C3-C4 -112°; C2-C3-C4-C5 -177°; C6-C7-C8-C9 29° | 0.56 |